## Conformers, computed (gas phase, atoms numbered as in the SMILES, hydrogens last, from a machine-learned potential, ±0.4 kJ/mol)

### COC(=O)[C@@H]1CCC[C@@H]2CCC[C@H]2C1

conformer	shape	relative energy (kJ/mol)
1	C1-O2-C3-O4 -1°; O2-C3-C5-C6 -71°	0.0
2	C1-O2-C3-O4 0°; O2-C3-C5-C6 -53°	0.2
3	C1-O2-C3-O4 2°; O2-C3-C5-C6 -147°	0.4
4	C1-O2-C3-O4 -2°; O2-C3-C5-C6 -85°	0.5

### COC(=O)[C@@H]1CCC[C@H]2CCC[C@@H]2C1

conformer	shape	relative energy (kJ/mol)
1	C1-O2-C3-O4 1°; O2-C3-C5-C6 -165°	0.0
2	C1-O2-C3-O4 1°; O2-C3-C5-C6 -149°	0.0
3	C1-O2-C3-O4 -1°; O2-C3-C5-C6 -90°	0.1
4	C1-O2-C3-O4 -1°; O2-C3-C5-C6 56°	2.2
5	C1-O2-C3-O4 0°; O2-C3-C5-C6 62°	2.9

### COC(=O)[C@@H]1CCC[C@H]2CCC[C@H]2C1

conformer	shape	relative energy (kJ/mol)
1	C1-O2-C3-O4 1°; O2-C3-C5-C6 -176°	0.0
2	C1-O2-C3-O4 2°; O2-C3-C5-C6 -154°	2.3
3	C1-O2-C3-O4 -2°; O2-C3-C5-C6 -84°	3.2
4	C1-O2-C3-O4 0°; O2-C3-C5-C6 66°	4.4
5	C1-O2-C3-O4 0°; O2-C3-C5-C6 -19°	5.0

### C=C[C@@H](CCO)OC/C=C/[S@@](C)=O

conformer	shape	relative energy (kJ/mol)
1	C1-C2-C3-C4 118°; C2-C3-C4-C5 179°; C3-C4-C5-O6 62°; C4-C5-O6-H22 -180°; C2-C3-O7-C8 69°	0.0
2	C1-C2-C3-C4 119°; C2-C3-C4-C5 180°; C3-C4-C5-O6 -75°; C4-C5-O6-H22 46°; C2-C3-O7-C8 64°; hydrogen bond O6-H···O7 1.99 Å	1.1
3	C1-C2-C3-C4 118°; C2-C3-C4-C5 -65°; C3-C4-C5-O6 -62°; C4-C5-O6-H22 178°; C2-C3-O7-C8 73°	1.1
4	C1-C2-C3-C4 121°; C2-C3-C4-C5 -53°; C3-C4-C5-O6 -57°; C4-C5-O6-H22 80°; C2-C3-O7-C8 70°	2.8
5	C1-C2-C3-C4 118°; C2-C3-C4-C5 -175°; C3-C4-C5-O6 62°; C4-C5-O6-H22 69°; C2-C3-O7-C8 72°	7.2

### C=C[C@@H](CCO)OC/C=C/[S@](C)=O

conformer	shape	relative energy (kJ/mol)
1	C1-C2-C3-C4 120°; C2-C3-C4-C5 72°; C3-C4-C5-O6 75°; C4-C5-O6-H22 -45°; C2-C3-O7-C8 74°; hydrogen bond O6-H···O7 1.94 Å	0.0
2	C1-C2-C3-C4 116°; C2-C3-C4-C5 -62°; C3-C4-C5-O6 -61°; C4-C5-O6-H22 179°; C2-C3-O7-C8 72°	1.9
3	C1-C2-C3-C4 -108°; C2-C3-C4-C5 -174°; C3-C4-C5-O6 62°; C4-C5-O6-H22 -177°; C2-C3-O7-C8 82°	7.4
4	C1-C2-C3-C4 113°; C2-C3-C4-C5 59°; C3-C4-C5-O6 67°; C4-C5-O6-H22 -41°; C2-C3-O7-C8 63°; hydrogen bond O6-H···O7 1.95 Å	7.6
5	C1-C2-C3-C4 128°; C2-C3-C4-C5 180°; C3-C4-C5-O6 -71°; C4-C5-O6-H22 58°; C2-C3-O7-C8 -51°; hydrogen bond O6-H···O7 2.04 Å	10.6

### C=C[C@@H](CCO)OC/C=C\[S@@](C)=O

conformer	shape	relative energy (kJ/mol)
1	C1-C2-C3-C4 119°; C2-C3-C4-C5 -179°; C3-C4-C5-O6 60°; C4-C5-O6-H22 -82°; C2-C3-O7-C8 65°; hydrogen bond O6-H···O13 1.89 Å	0.0
2	C1-C2-C3-C4 6°; C2-C3-C4-C5 -175°; C3-C4-C5-O6 60°; C4-C5-O6-H22 -124°; C2-C3-O7-C8 135°; hydrogen bond O6-H···O13 1.84 Å	10.6
3	C1-C2-C3-C4 113°; C2-C3-C4-C5 177°; C3-C4-C5-O6 62°; C4-C5-O6-H22 -138°; C2-C3-O7-C8 129°; hydrogen bond O6-H···O13 1.93 Å	12.1
4	C1-C2-C3-C4 119°; C2-C3-C4-C5 -177°; C3-C4-C5-O6 61°; C4-C5-O6-H22 -174°; C2-C3-O7-C8 75°	16.2
5	C1-C2-C3-C4 116°; C2-C3-C4-C5 64°; C3-C4-C5-O6 71°; C4-C5-O6-H22 -46°; C2-C3-O7-C8 73°; hydrogen bond O6-H···O7 1.98 Å	19.2